Bond dissociation enthalpies, computed (gas phase, 298.15 K, from a machine-learned potential, ±0.5 kcal/mol)

**CC(=O)N(C)CBr**

{"bond": "C-Br", "radicals_formed": "[CH2]N(C)C(C)=O + [Br]", "bond_dissociation_enthalpy_kcal_per_mol": 64.7}
{"bond": "C-C", "radicals_formed": "[CH3] + CN([C]=O)CBr", "bond_dissociation_enthalpy_kcal_per_mol": 88.2}
{"bond": "C-N", "radicals_formed": "C[N]C(C)=O + [CH2]Br", "bond_dissociation_enthalpy_kcal_per_mol": 91.7}
{"bond": "C-N", "radicals_formed": "CC(=O)[N]CBr + [CH3]", "bond_dissociation_enthalpy_kcal_per_mol": 91.7}
{"bond": "C-N", "radicals_formed": "C[C]=O + C[N]CBr", "bond_dissociation_enthalpy_kcal_per_mol": 92.4}
{"bond": "C-H", "radicals_formed": "[CH2]N(CBr)C(C)=O + [H]", "bond_dissociation_enthalpy_kcal_per_mol": 95.1}
{"bond": "C-H", "radicals_formed": "CC(=O)N(C)[CH]Br + [H]", "bond_dissociation_enthalpy_kcal_per_mol": 96.5}
{"bond": "C-H", "radicals_formed": "[CH2]C(=O)N(C)CBr + [H]", "bond_dissociation_enthalpy_kcal_per_mol": 99.1}

**O=[N+]([O-])CC1CCCC1**

{"bond": "C-N", "radicals_formed": "O=[N+][O-] + [CH2]C1CCCC1", "bond_dissociation_enthalpy_kcal_per_mol": 62.4}
{"bond": "C-C", "radicals_formed": "[CH2][N+](=O)[O-] + [CH]1CCCC1", "bond_dissociation_enthalpy_kcal_per_mol": 87.7}
{"bond": "C-H", "radicals_formed": "O=[N+]([O-])C[C]1CCCC1 + [H]", "bond_dissociation_enthalpy_kcal_per_mol": 94.2}
{"bond": "C-H", "radicals_formed": "O=[N+]([O-])CC1C[CH]CC1 + [H]", "bond_dissociation_enthalpy_kcal_per_mol": 96.4}
{"bond": "C-H", "radicals_formed": "O=[N+]([O-])[CH]C1CCCC1 + [H]", "bond_dissociation_enthalpy_kcal_per_mol": 96.4}
{"bond": "C-H", "radicals_formed": "O=[N+]([O-])CC1[CH]CCC1 + [H]", "bond_dissociation_enthalpy_kcal_per_mol": 97.3}

**COC(=O)CCC(C)S**

{"bond": "C-S", "radicals_formed": "C[CH]CCC(=O)OC + [SH]", "bond_dissociation_enthalpy_kcal_per_mol": 75.1}
{"bond": "C-C", "radicals_formed": "[CH2]CC(=O)OC + C[CH]S", "bond_dissociation_enthalpy_kcal_per_mol": 84.4}
{"bond": "C-C", "radicals_formed": "COC(=O)CC[CH]S + [CH3]", "bond_dissociation_enthalpy_kcal_per_mol": 84.6}
{"bond": "C-C", "radicals_formed": "[CH2]C(=O)OC + [CH2]C(C)S", "bond_dissociation_enthalpy_kcal_per_mol": 86.0}
{"bond": "S-H", "radicals_formed": "COC(=O)CCC(C)[S] + [H]", "bond_dissociation_enthalpy_kcal_per_mol": 87.6}
{"bond": "C-O", "radicals_formed": "[CH3] + CC(S)CCC([O])=O", "bond_dissociation_enthalpy_kcal_per_mol": 88.1}
{"bond": "C-H", "radicals_formed": "COC(=O)CC[C](C)S + [H]", "bond_dissociation_enthalpy_kcal_per_mol": 94.1}
{"bond": "C-H", "radicals_formed": "COC(=O)[CH]CC(C)S + [H]", "bond_dissociation_enthalpy_kcal_per_mol": 94.8}
{"bond": "C-C", "radicals_formed": "CO[C]=O + [CH2]CC(C)S", "bond_dissociation_enthalpy_kcal_per_mol": 94.8}
{"bond": "C-H", "radicals_formed": "COC(=O)C[CH]C(C)S + [H]", "bond_dissociation_enthalpy_kcal_per_mol": 99.0}
{"bond": "C-H", "radicals_formed": "[CH2]OC(=O)CCC(C)S + [H]", "bond_dissociation_enthalpy_kcal_per_mol": 99.4}
{"bond": "C-O", "radicals_formed": "C[O] + CC(S)CC[C]=O", "bond_dissociation_enthalpy_kcal_per_mol": 100.7}
{"bond": "C-H", "radicals_formed": "[CH2]C(S)CCC(=O)OC + [H]", "bond_dissociation_enthalpy_kcal_per_mol": 101.3}